**Calculated proton affinities of CC(C)C1CCC1c1ccc(N)cc1 (gas phase, 298.15 K, ±0.6 kcal/mol)**

{"ion_formed": "CC(C)C1CCC1c1ccc([NH3+])cc1", "atom": "N", "proton_affinity_kcal_per_mol": 213.8}